Calculated effects of one substituent (isolated molecules, 298.15 K, machine-learned potential, ±0.6 kcal/mol):

**Bond dissociation enthalpy**

{"substituent": "acetyl", "molecule": "CC(=O)c1cccc(C(=O)O)n1", "product": "CC(=O)c1cc[c]c(C(=O)O)n1 + [H]", "bond_dissociation_enthalpy_kcal_per_mol": 116.2}
{"substituent": "acetoxy", "molecule": "CC(=O)Oc1cccc(C(=O)O)n1", "product": "CC(=O)Oc1cc[c]c(C(=O)O)n1 + [H]", "bond_dissociation_enthalpy_kcal_per_mol": 116.8}
{"substituent": "nitro", "molecule": "O=C(O)c1cccc([N+](=O)[O-])n1", "product": "O=C(O)c1[c]ccc([N+](=O)[O-])n1 + [H]", "bond_dissociation_enthalpy_kcal_per_mol": 116.9}
{"substituent": "methoxy", "molecule": "COc1cccc(C(=O)O)n1", "product": "COc1cc[c]c(C(=O)O)n1 + [H]", "bond_dissociation_enthalpy_kcal_per_mol": 117.0}
{"substituent": "hydroxy", "molecule": "O=C(O)c1cccc(O)n1", "product": "O=C(O)c1[c]ccc(O)n1 + [H]", "bond_dissociation_enthalpy_kcal_per_mol": 117.2}

{"substituent": "4-chlorophenyl", "molecule": "OCC[SiH2]OCc1ccc(Cl)cc1", "product": "[O][SiH2]CCO + [CH2]c1ccc(Cl)cc1", "bond_dissociation_enthalpy_kcal_per_mol": 82.8}
{"substituent": "oxiranyl", "molecule": "OCC[SiH2]OCC1CO1", "product": "[O][SiH2]CCO + [CH2]C1CO1", "bond_dissociation_enthalpy_kcal_per_mol": 94.0}
{"substituent": "isopropyl", "molecule": "CC(C)CO[SiH2]CCO", "product": "[CH2]C(C)C + [O][SiH2]CCO", "bond_dissociation_enthalpy_kcal_per_mol": 95.8}
{"substituent": "tert-butyl", "molecule": "CC(C)(C)CO[SiH2]CCO", "product": "[CH2]C(C)(C)C + [O][SiH2]CCO", "bond_dissociation_enthalpy_kcal_per_mol": 98.2}
{"substituent": "acetoxy", "molecule": "CC(=O)OCO[SiH2]CCO", "product": "[CH2]OC(C)=O + [O][SiH2]CCO", "bond_dissociation_enthalpy_kcal_per_mol": 100.4}

**Deprotonation enthalpy**

{"substituent": "acetamido", "molecule": "CC(=O)NN1CCC(C(C)C)CC1=O", "product": "CC(=O)NN1CCC(C(C)C)[CH-]C1=O", "deprotonation_enthalpy_kcal_per_mol": 362.3}
{"substituent": "chloro", "molecule": "CC(C)C1CCN(Cl)C(=O)C1", "product": "CC(C)C1[CH-]C(=O)N(Cl)CC1", "deprotonation_enthalpy_kcal_per_mol": 364.5}
{"substituent": "methoxy", "molecule": "CON1CCC(C(C)C)CC1=O", "product": "CON1CCC(C(C)C)[CH-]C1=O", "deprotonation_enthalpy_kcal_per_mol": 368.5}
{"substituent": "amino", "molecule": "CC(C)C1CCN(N)C(=O)C1", "product": "CC(C)C1[CH-]C(=O)N(N)CC1", "deprotonation_enthalpy_kcal_per_mol": 370.9}
{"substituent": "cyclopropyl", "molecule": "CC(C)C1CCN(C2CC2)C(=O)C1", "product": "CC(C)C1[CH-]C(=O)N(C2CC2)CC1", "deprotonation_enthalpy_kcal_per_mol": 372.8}